Geometry and vibrations (calculated, isolated molecules, Å, at the energy minimum)

CO[C@@H]1C[C@@H](C(C)=O)OC1=O, C7H10O4

Frequencies (harmonic, cm-1): 25, 62, 90, 121, 138, 166, 200, 254, 273, 331, 397, 409, 463, 526, 606, 656, 712, 745, 828, 869, 920, 946, 987, 1024, 1040, 1084, 1112, 1144, 1190, 1197, 1209, 1242, 1252, 1302, 1329, 1345, 1374, 1382, 1408, 1469, 1478, 1482, 1485, 1502, 1520, 1778, 1846, 3020, 3046, 3052, 3063, 3086, 3096, 3124, 3156, 3162, 3172
Zero-point energy: 442 kJ/mol
Entropy at 298.15 K (vibrations below 60 cm^-1 counted as 60): 439.0 J/(mol K)
Rotational constants (GHz): 2.283, 0.708, 0.593

21
CO[C@@H]1C[C@@H](C(C)=O)OC1=O C7H10O4
O -0.002 1.165 -0.203
C 2.572 2.149 0.214
C 0.573 -1.127 -0.197
H -3.404 -0.311 0.046
O -1.867 1.086 -1.443
H 3.641 2.333 0.223
O -1.652 -1.297 0.600
C -3.052 -1.296 0.354
C 0.871 0.221 0.448
C -0.890 -0.986 -0.547
H -3.527 -1.581 1.286
H 0.618 0.213 1.512
C -1.017 0.513 -0.828
O 3.194 -0.157 0.338
H -1.216 -1.571 -1.409
H -3.302 -2.023 -0.423
H 2.123 2.536 -0.699
H 2.088 2.668 1.042
C 2.315 0.675 0.318
H 0.760 -1.964 0.467
H 1.175 -1.245 -1.097

CO[C@@H]1C[C@H](C(C)C)OC1=O, C8H14O3

Frequencies (harmonic, cm-1): 56, 77, 106, 120, 173, 200, 225, 242, 260, 289, 323, 370, 376, 434, 488, 534, 615, 653, 738, 823, 858, 926, 936, 975, 982, 1016, 1049, 1068, 1092, 1155, 1164, 1187, 1194, 1203, 1213, 1229, 1252, 1291, 1325, 1330, 1354, 1370, 1397, 1409, 1422, 1428, 1480, 1496, 1496, 1498, 1502, 1513, 1523, 1527, 1848, 2972, 3012, 3013, 3031, 3032, 3039, 3061, 3104, 3106, 3109, 3122, 3136, 3142, 3155
Zero-point energy: 567 kJ/mol
Entropy at 298.15 K (vibrations below 60 cm^-1 counted as 60): 443.7 J/(mol K)
Rotational constants (GHz): 2.366, 0.640, 0.526

25
CO[C@@H]1C[C@H](C(C)C)OC1=O C8H14O3
O -2.199 -1.576 1.003
H -0.789 -0.625 2.164
H 2.813 1.465 -2.462
C 0.426 2.446 -1.473
H -1.351 1.181 0.625
H 2.949 0.072 -1.383
H -1.687 -3.332 1.993
H -3.418 -2.934 1.861
H 0.589 0.410 -2.137
C 1.009 1.043 -1.350
H 1.066 0.982 0.793
H -2.393 -2.049 3.011
C 0.599 0.427 -0.027
O 0.410 -2.917 0.795
C 0.226 -1.743 0.659
H -1.405 0.038 -0.731
C -0.901 0.287 0.205
O 1.106 -0.930 0.035
C -2.424 -2.532 2.030
C -0.976 -0.916 1.121
H 2.966 1.711 -0.724
H -0.663 2.440 -1.453
H 0.743 2.904 -2.408
C 2.526 1.068 -1.489
H 0.778 3.081 -0.657

CO[C@@H]1C[C@@H](C2CC2)OC1=O, C8H12O3

Frequencies (harmonic, cm-1): 59, 73, 90, 122, 161, 193, 254, 286, 305, 362, 407, 448, 531, 661, 701, 747, 783, 839, 857, 883, 907, 931, 962, 998, 1022, 1053, 1062, 1079, 1095, 1134, 1144, 1188, 1194, 1202, 1218, 1227, 1237, 1252, 1302, 1322, 1350, 1365, 1378, 1460, 1476, 1480, 1484, 1500, 1520, 1523, 1836, 3019, 3051, 3054, 3070, 3095, 3143, 3147, 3153, 3155, 3166, 3236, 3248
Zero-point energy: 510 kJ/mol
Entropy at 298.15 K (vibrations below 60 cm^-1 counted as 60): 428.3 J/(mol K)
Rotational constants (GHz): 2.374, 0.662, 0.579

23
CO[C@@H]1C[C@@H](C2CC2)OC1=O C8H12O3
H 2.937 -1.274 -2.412
H -2.267 -1.140 1.051
O -2.745 1.361 0.071
H 2.262 0.989 -3.292
H 3.039 -0.582 -0.733
H 1.098 0.566 0.224
O -0.672 1.029 -0.714
H 0.416 -1.699 0.769
C 2.174 0.809 -2.232
C -1.732 0.720 0.063
C 1.124 -0.158 -1.774
H -2.683 -0.275 3.180
C -1.894 0.463 3.014
C -1.389 -0.503 0.919
H -0.654 -1.763 -0.649
H -2.337 1.365 2.593
H 0.523 -0.633 -2.538
O -0.887 -0.071 2.167
H 2.359 1.668 -1.605
C 0.417 0.096 -0.489
C -0.256 -1.123 0.138
H -1.411 0.695 3.958
C 2.578 -0.540 -1.709

CO[C@@H]1C[C@H](C2CC2)OC1=O, C8H12O3

Frequencies (harmonic, cm-1): 59, 69, 98, 120, 176, 195, 255, 278, 310, 364, 409, 469, 530, 614, 649, 732, 782, 820, 840, 871, 933, 948, 983, 1015, 1044, 1055, 1067, 1080, 1118, 1133, 1162, 1187, 1197, 1202, 1209, 1225, 1236, 1254, 1295, 1327, 1341, 1362, 1399, 1462, 1476, 1480, 1496, 1499, 1523, 1527, 1848, 2968, 3012, 3024, 3067, 3106, 3141, 3146, 3154, 3156, 3171, 3235, 3249
Zero-point energy: 509 kJ/mol
Entropy at 298.15 K (vibrations below 60 cm^-1 counted as 60): 427.9 J/(mol K)
Rotational constants (GHz): 2.811, 0.608, 0.521

23
CO[C@@H]1C[C@H](C2CC2)OC1=O C8H12O3
O -2.372 0.747 1.189
H -0.906 -1.595 0.261
H -3.128 2.585 0.581
H -4.011 1.155 -0.012
H -2.035 0.305 -0.794
C -3.464 1.582 0.835
H 0.521 -0.622 -1.450
H 2.944 -0.598 -1.928
H 1.821 -2.650 -1.020
H -4.117 1.616 1.701
O -0.779 2.855 -0.097
O 0.672 1.196 -0.496
H 2.992 -2.686 0.371
H 4.127 -0.630 -0.545
C 2.462 -2.090 -0.354
C -1.487 0.515 0.136
C -0.515 -0.600 0.454
H 2.238 -0.406 1.074
H -0.234 -0.525 1.505
C 0.676 -0.254 -0.431
C -0.541 1.684 -0.153
C 1.999 -0.723 0.068
C 3.136 -0.863 -0.899

CO[C@@H]1C[C@@H](C=O)C(=O)O1, C6H8O4

Frequencies (harmonic, cm-1): 55, 83, 105, 129, 184, 209, 267, 296, 420, 474, 546, 577, 680, 698, 787, 813, 886, 950, 963, 998, 1056, 1074, 1120, 1153, 1187, 1189, 1205, 1237, 1272, 1306, 1362, 1389, 1405, 1415, 1484, 1496, 1501, 1522, 1779, 1848, 2988, 3027, 3059, 3074, 3096, 3107, 3163, 3164
Zero-point energy: 370 kJ/mol
Entropy at 298.15 K (vibrations below 60 cm^-1 counted as 60): 406.6 J/(mol K)
Rotational constants (GHz): 2.580, 0.934, 0.749

18
CO[C@@H]1C[C@@H](C=O)C(=O)O1 C6H8O4
C 0.182 -1.429 0.070
H 1.116 -0.587 -1.665
H 0.644 1.679 -0.947
H -0.649 -0.621 -1.796
C 0.184 -0.482 -1.114
O 0.767 0.716 0.828
H 1.120 -3.287 0.827
C 0.727 -0.583 1.214
C -1.402 2.480 0.350
C 0.106 0.877 -0.441
H -0.932 3.257 -0.258
H -0.826 -1.733 0.366
C 1.010 -2.683 -0.087
O 1.100 -0.959 2.284
O -1.224 1.205 -0.254
O 1.526 -3.005 -1.127
H -0.979 2.499 1.353
H -2.471 2.654 0.397

CO[C@@H]1C[C@@H](C=O)OC1=O, C6H8O4

Frequencies (harmonic, cm-1): 29, 73, 104, 130, 171, 202, 254, 307, 364, 435, 491, 524, 699, 709, 764, 833, 869, 923, 952, 1023, 1076, 1098, 1115, 1146, 1191, 1208, 1217, 1245, 1300, 1324, 1338, 1372, 1378, 1407, 1483, 1485, 1502, 1520, 1786, 1850, 2970, 3021, 3053, 3064, 3085, 3096, 3157, 3162
Zero-point energy: 368 kJ/mol
Entropy at 298.15 K (vibrations below 60 cm^-1 counted as 60): 410.9 J/(mol K)
Rotational constants (GHz): 2.736, 0.887, 0.735

18
CO[C@@H]1C[C@@H](C=O)OC1=O C6H8O4
C 2.447 -0.502 1.616
C 1.425 -0.255 0.533
H 0.674 1.801 0.595
H 2.740 -1.554 1.763
O -0.689 0.781 -1.235
H 1.952 -0.000 -0.390
C -0.615 -1.209 0.091
H 0.165 0.773 1.947
H -1.789 0.571 0.511
O 0.700 -1.476 0.313
O -1.421 -2.067 -0.110
H -2.722 0.877 -1.628
C -1.806 0.460 -2.053
H -1.616 0.914 -3.020
C 0.375 0.798 0.878
O 2.919 0.394 2.269
C -0.817 0.309 0.089
H -1.925 -0.617 -2.167